Calculated positions (Å), a relaxed molecule. Atoms in the order of the SMILES, hydrogens last

**C#CCCOC(=O)/C=C/COC**

24
C#CCCOC(=O)/C=C/COC
C -4.522 0.228 -0.970
C -3.837 1.143 -0.587
C -3.008 2.241 -0.097
C -2.276 1.893 1.191
O -1.363 0.807 1.002
C -0.185 1.139 0.439
O 0.103 2.267 0.114
C 0.676 -0.049 0.289
C 1.900 0.089 -0.220
C 2.867 -1.022 -0.420
O 2.318 -2.244 -0.005
C 3.229 -3.302 -0.193
H -5.122 -0.576 -1.314
H -2.279 2.529 -0.854
H -3.635 3.113 0.095
H -1.730 2.762 1.551
H -2.972 1.546 1.949
H 0.288 -1.006 0.602
H 2.231 1.078 -0.516
H 3.149 -1.067 -1.481
H 3.786 -0.804 0.141
H 4.144 -3.141 0.383
H 2.745 -4.212 0.152
H 3.493 -3.412 -1.248

Bonds of each atom but hydrogen, with their lengths:
C1: C2 1.205, H13 1.061
C2: C1 1.205, C3 1.460
C3: C2 1.460, C4 1.522, H14 1.090, H15 1.091
C4: C3 1.522, O5 1.431, H16 1.088, H17 1.086
O5: C4 1.431, C6 1.347
C6: O5 1.347, O7 1.209, C8 1.475
O7: C6 1.209
C8: C6 1.475, C9 1.333, H18 1.079
C9: C8 1.333, C10 1.486, H19 1.084
C10: C9 1.486, O11 1.402, H20 1.099, H21 1.099
O11: C10 1.402, C12 1.409
C12: O11 1.409, H22 1.093, H23 1.087, H24 1.093

Angles: C1–C2–C3 179°, C2–C3–C4 113°, C3–C4–O5 112°, C4–O5–C6 115°, O5–C6–O7 123°, O5–C6–C8 111°, O7–C6–C8 126°, C6–C8–C9 119°, C8–C9–C10 125°, C9–C10–O11 111°, C10–O11–C12 111°